**Computed enthalpies of isomers (gas phase, 298.15 K, from a machine-learned potential, ±0.3 kcal/mol)**

C10H13N3O

isomer	enthalpy above the lowest of these (kcal/mol)
c1nnc2c(n1)CC[C@H]1OCCC[C@@H]21	0.0
c1nnc2c(n1)CC[C@H]1OCCC[C@H]21	0.8

C15H18N2O4

isomer	enthalpy above the lowest of these (kcal/mol)
O=C(N[C@H]1C[C@@H](C(=O)O)c2ncccc21)[C@@H]1CCCOC1	0.0
O=C(N[C@H]1C[C@@H](C(=O)O)c2ncccc21)[C@H]1CCCOC1	0.0
O=C(N[C@H]1C[C@H](C(=O)O)c2ncccc21)[C@@H]1CCCOC1	0.6
O=C(N[C@H]1C[C@H](C(=O)O)c2ncccc21)[C@H]1CCCOC1	3.8